Bond strengths of NCCNC(=O)c1cccc(C(F)(F)F)c1 (calculated, gas phase, 298.15 K, ±0.6 kcal/mol)

bond: radicals formed | bond dissociation enthalpy (kcal/mol)
C-C: [CH2]N + [CH2]NC(=O)c1cccc(C(F)(F)F)c1 | 78.2
C-N: [NH2] + [CH2]CNC(=O)c1cccc(C(F)(F)F)c1 | 88.7
C-H: N[CH]CNC(=O)c1cccc(C(F)(F)F)c1 + [H] | 91.8
C-H: NC[CH]NC(=O)c1cccc(C(F)(F)F)c1 + [H] | 91.9
C-N: [CH2]CN + [NH]C(=O)c1cccc(C(F)(F)F)c1 | 97.7
C-N: [NH]CCN + O=[C]c1cccc(C(F)(F)F)c1 | 98.3
N-H: [NH]CCNC(=O)c1cccc(C(F)(F)F)c1 + [H] | 100.9
C-C: NCCN[C]=O + FC(F)(F)c1c[c]ccc1 | 101.7
N-H: NCC[N]C(=O)c1cccc(C(F)(F)F)c1 + [H] | 107.3
C-C: NCCNC(=O)c1c[c]ccc1 + F[C](F)F | 110.4
C-H: NCCNC(=O)c1[c]ccc(C(F)(F)F)c1 + [H] | 111.9
C-H: NCCNC(=O)c1[c]c(C(F)(F)F)ccc1 + [H] | 112.5
C-H: NCCNC(=O)c1c[c]cc(C(F)(F)F)c1 + [H] | 113.3
C-H: NCCNC(=O)c1cc[c]c(C(F)(F)F)c1 + [H] | 114.3
C-F: NCCNC(=O)c1cccc([C](F)F)c1 + [F] | 119.6